# Proton affinities (calculated, gas phase, 298.15 K, ±2 kJ/mol)

## CS(=O)(=O)C1CCN(F)C(=O)C1

| ion formed | atom | proton affinity (kJ/mol) |
| --- | --- | --- |
| CS(=O)(=O)C1CCN(F)C(=[OH+])C1 | O | 878 |
| CS(=O)(=[OH+])C1CCN(F)C(=O)C1 | O | 806 |

## CS(=O)(=O)C1CCN(N)C(=O)C1

| ion formed | atom | proton affinity (kJ/mol) |
| --- | --- | --- |
| CS(=O)(=O)C1CCN(N)C(=[OH+])C1 | O | 929 |
| CS(=O)(=O)C1CCN([NH3+])C(=O)C1 | N | 901 |
| CS(=O)(=[OH+])C1CCN(N)C(=O)C1 | O | 802 |

## CS(=O)(=O)C1CCN(O)C(=O)C1

| ion formed | atom | proton affinity (kJ/mol) |
| --- | --- | --- |
| CS(=O)(=O)C1CCN(O)C(=[OH+])C1 | O | 895 |

## CS(=O)(=O)C1CCN([N+](=O)[O-])C(=O)C1

| ion formed | atom | proton affinity (kJ/mol) |
| --- | --- | --- |
| CS(=O)(=O)C1CCN([N+](=O)[O-])C(=[OH+])C1 | O | 869 |
| CS(=O)(=[OH+])C1CCN([N+](=O)[O-])C(=O)C1 | O | 799 |

## CS(=O)(=O)N1CCC(Br)CC1=O

| ion formed | atom | proton affinity (kJ/mol) |
| --- | --- | --- |
| CS(=O)(=O)N1CCC(Br)CC1=[OH+] | O | 874 |

## CS(=O)(=O)N1CCC(C#N)CC1=O

| ion formed | atom | proton affinity (kJ/mol) |
| --- | --- | --- |
| CS(=O)(=O)N1CCC(C#N)CC1=[OH+] | O | 868 |
| CS(=O)(=O)N1CCC(C#[NH+])CC1=O | N | 800 |